Calculated conformers (gas phase, atoms numbered as in the SMILES, hydrogens last, ±0.4 kJ/mol)

CC[C@@H](Br)NC(=O)c1ccccc1

| conformer | shape | energy above the lowest (kJ/mol) |
| --- | --- | --- |
| 1 | C1-C2-C3-Br4 172°; C2-C3-N5-C6 146°; C3-N5-C6-O7 -11°; N5-C6-C8-C9 152° | 0.0 |
| 2 | C1-C2-C3-Br4 62°; C2-C3-N5-C6 150°; C3-N5-C6-O7 -11°; N5-C6-C8-C9 154° | 0.3 |
| 3 | C1-C2-C3-Br4 -68°; C2-C3-N5-C6 147°; C3-N5-C6-O7 -11°; N5-C6-C8-C9 -29° | 0.9 |
| 4 | C1-C2-C3-Br4 171°; C2-C3-N5-C6 165°; C3-N5-C6-O7 146°; N5-C6-C8-C9 141° | 12.0 |
| 5 | C1-C2-C3-Br4 69°; C2-C3-N5-C6 -51°; C3-N5-C6-O7 14°; N5-C6-C8-C9 31° | 12.8 |

O=[N+]([O-])[C@H]1CC[C@@H](Cc2ccccc2)CC1

| conformer | shape | energy above the lowest (kJ/mol) |
| --- | --- | --- |
| 1 | O1-N2-C4-C5 120°; C6-C7-C8-C9 -61°; C7-C8-C9-C10 -72°; N2 on C4 equatorial; C8 on C7 axial | 0.0 |
| 2 | O1-N2-C4-C5 120°; C6-C7-C8-C9 65°; C7-C8-C9-C10 90°; N2 on C4 equatorial; C8 on C7 axial | 14.5 |
| 3 | O1-N2-C4-C5 109°; C6-C7-C8-C9 -64°; C7-C8-C9-C10 108° | 19.4 |
| 4 | O1-N2-C4-C5 129°; C6-C7-C8-C9 -58°; C7-C8-C9-C10 101° | 19.8 |
| 5 | O1-N2-C4-C5 117°; C6-C7-C8-C9 -173°; C7-C8-C9-C10 -108° | 20.2 |

O=[N+]([O-])[C@H]1CC[C@H](Cc2ccccc2)CC1

| conformer | shape | energy above the lowest (kJ/mol) |
| --- | --- | --- |
| 1 | O1-N2-C4-C5 -61°; C6-C7-C8-C9 174°; C7-C8-C9-C10 106°; N2 on C4 equatorial; C8 on C7 equatorial | 0.0 |
| 2 | O1-N2-C4-C5 119°; C6-C7-C8-C9 -62°; C7-C8-C9-C10 90°; N2 on C4 equatorial; C8 on C7 equatorial | 2.5 |
| 3 | O1-N2-C4-C5 16°; C6-C7-C8-C9 176°; C7-C8-C9-C10 104°; N2 on C4 axial; C8 on C7 axial | 9.4 |
| 4 | O1-N2-C4-C5 118°; C6-C7-C8-C9 -68°; C7-C8-C9-C10 6°; N2 on C4 equatorial; C8 on C7 equatorial | 22.7 |

C/N=C(/C)CCCl

| conformer | shape | energy above the lowest (kJ/mol) |
| --- | --- | --- |
| 1 | N2-C3-C5-C6 -91°; C3-C5-C6-Cl7 -179° | 0.0 |
| 2 | N2-C3-C5-C6 84°; C3-C5-C6-Cl7 69° | 3.8 |

CN(C)[C@@H]1C[C@H]1Cc1ccccc1

| conformer | shape | energy above the lowest (kJ/mol) |
| --- | --- | --- |
| 1 | C1-N2-C4-C5 153°; C5-C6-C7-C8 150°; C6-C7-C8-C9 81° | 0.0 |
| 2 | C1-N2-C4-C5 153°; C5-C6-C7-C8 150°; C6-C7-C8-C9 -100° | 0.1 |
| 3 | C1-N2-C4-C5 -84°; C5-C6-C7-C8 -87°; C6-C7-C8-C9 90° | 4.0 |
| 4 | C1-N2-C4-C5 154°; C5-C6-C7-C8 38°; C6-C7-C8-C9 -87° | 4.1 |

Cc1cccc(C(=O)NCS)c1

| conformer | shape | energy above the lowest (kJ/mol) |
| --- | --- | --- |
| 1 | C5-C6-C7-O8 159°; C6-C7-N9-C10 -174°; C7-N9-C10-S11 74°; N9-C10-S11-H22 -69° | 0.0 |
| 2 | C5-C6-C7-O8 21°; C6-C7-N9-C10 174°; C7-N9-C10-S11 -74°; N9-C10-S11-H22 68° | 0.6 |
| 3 | C5-C6-C7-O8 153°; C6-C7-N9-C10 173°; C7-N9-C10-S11 -76°; N9-C10-S11-H22 69° | 2.5 |
| 4 | C5-C6-C7-O8 24°; C6-C7-N9-C10 -174°; C7-N9-C10-S11 76°; N9-C10-S11-H22 -69° | 3.1 |
| 5 | C5-C6-C7-O8 -154°; C6-C7-N9-C10 -176°; C7-N9-C10-S11 141°; N9-C10-S11-H22 83° | 11.2 |